# Conformers (calculated, isolated molecules, atoms numbered as in the SMILES, hydrogens last, from a machine-learned potential, ±0.1 kcal/mol)

## NCNc1cccc(C(N)=O)c1

conformer: shape | energy above the lowest (kcal/mol)
1: H13-N1-C2-N3 -57°; N1-C2-N3-C4 62°; C2-N3-C4-C5 23°; C7-C8-C9-N10 -17°; C8-C9-N10-H21 -172° | 0.00
2: H13-N1-C2-N3 -66°; N1-C2-N3-C4 84°; C2-N3-C4-C5 169°; C7-C8-C9-N10 19°; C8-C9-N10-H21 172° | 0.54
3: H13-N1-C2-N3 -61°; N1-C2-N3-C4 85°; C2-N3-C4-C5 -13°; C7-C8-C9-N10 -20°; C8-C9-N10-H21 -21° | 0.65
4: H13-N1-C2-N3 62°; N1-C2-N3-C4 62°; C2-N3-C4-C5 22°; C7-C8-C9-N10 -159°; C8-C9-N10-H21 171° | 0.87
5: H13-N1-C2-N3 -66°; N1-C2-N3-C4 175°; C2-N3-C4-C5 20°; C7-C8-C9-N10 19°; C8-C9-N10-H21 172° | 1.28

## NCNc1cccc(C=O)c1

1: H12-N1-C2-N3 -58°; N1-C2-N3-C4 62°; C2-N3-C4-C5 24°; C7-C8-C9-O10 -179° | 0.00
2: H12-N1-C2-N3 -65°; N1-C2-N3-C4 84°; C2-N3-C4-C5 170°; C7-C8-C9-O10 179° | 0.40
3: H12-N1-C2-N3 -61°; N1-C2-N3-C4 85°; C2-N3-C4-C5 -12°; C7-C8-C9-O10 180° | 0.74
4: H12-N1-C2-N3 75°; N1-C2-N3-C4 175°; C2-N3-C4-C5 -168°; C7-C8-C9-O10 180° | 0.75
5: H12-N1-C2-N3 54°; N1-C2-N3-C4 174°; C2-N3-C4-C5 20°; C7-C8-C9-O10 -179° | 1.41

## NCNc1cccc(F)c1

1: H11-N1-C2-N3 -58°; N1-C2-N3-C4 62°; C2-N3-C4-C5 -160° | 0.00
2: H11-N1-C2-N3 -56°; N1-C2-N3-C4 -85°; C2-N3-C4-C5 -169° | 0.73
3: H11-N1-C2-N3 174°; N1-C2-N3-C4 69°; C2-N3-C4-C5 -160° | 1.11
4: H11-N1-C2-N3 167°; N1-C2-N3-C4 -175°; C2-N3-C4-C5 167° | 1.17
5: H11-N1-C2-N3 -54°; N1-C2-N3-C4 -176°; C2-N3-C4-C5 163° | 1.42

## NCNc1cccc(N)c1

1: H11-N1-C2-N3 61°; N1-C2-N3-C4 61°; C2-N3-C4-C5 -158°; C7-C8-N9-H19 -155° | 0.00
2: H11-N1-C2-N3 -57°; N1-C2-N3-C4 61°; C2-N3-C4-C5 24°; C7-C8-N9-H19 27° | 0.07
3: H11-N1-C2-N3 -56°; N1-C2-N3-C4 -85°; C2-N3-C4-C5 -169°; C7-C8-N9-H19 155° | 0.88
4: H11-N1-C2-N3 61°; N1-C2-N3-C4 -86°; C2-N3-C4-C5 13°; C7-C8-N9-H19 26° | 0.94
5: H11-N1-C2-N3 67°; N1-C2-N3-C4 -175°; C2-N3-C4-C5 161°; C7-C8-N9-H19 26° | 1.62

## NCNc1cccc(O)c1

1: H11-N1-C2-N3 61°; N1-C2-N3-C4 62°; C2-N3-C4-C5 -160°; C7-C8-O9-H19 0° | 0.00
2: H11-N1-C2-N3 61°; N1-C2-N3-C4 61°; C2-N3-C4-C5 24°; C7-C8-O9-H19 1° | 0.09
3: H11-N1-C2-N3 61°; N1-C2-N3-C4 -85°; C2-N3-C4-C5 13°; C7-C8-O9-H19 0° | 0.89
4: H11-N1-C2-N3 175°; N1-C2-N3-C4 68°; C2-N3-C4-C5 -160°; C7-C8-O9-H19 -1° | 1.15
5: H11-N1-C2-N3 -168°; N1-C2-N3-C4 175°; C2-N3-C4-C5 -166°; C7-C8-O9-H19 0° | 1.34

## NCc1cccc(NCBr)c1

1: H12-N1-C2-C3 58°; N1-C2-C3-C4 94°; C6-C7-N8-C9 -171°; C7-N8-C9-Br10 68° | 0.00
2: H12-N1-C2-C3 -176°; N1-C2-C3-C4 36°; C6-C7-N8-C9 -173°; C7-N8-C9-Br10 69° | 0.29
3: H12-N1-C2-C3 59°; N1-C2-C3-C4 96°; C6-C7-N8-C9 173°; C7-N8-C9-Br10 -69° | 0.34
4: H12-N1-C2-C3 58°; N1-C2-C3-C4 88°; C6-C7-N8-C9 9°; C7-N8-C9-Br10 69° | 0.43
5: H12-N1-C2-C3 -177°; N1-C2-C3-C4 42°; C6-C7-N8-C9 10°; C7-N8-C9-Br10 69° | 0.53